**Bond strengths, computed (isolated molecules, 298.15 K, some bonds left out, ±0.6 kcal/mol)**

**CN(c1[nH]nc2nccnc12)C1CCC2CCCC2N1**

bond: radicals formed; bond dissociation enthalpy (kcal/mol)
C-N: C[N]c1[nH]nc2nccnc12 + [CH]1CCC2CCCC2N1; 64.0
C-N: [CH3] + c1cnc2c([N]C3CCC4CCCC4N3)[nH]nc2n1; 65.1
N-H: CN(C1=c2nccnc2=N[N]1)C1CCC2CCCC2N1 + [H]; 82.7
C-H: CN([C]1CCC2CCCC2N1)c1[nH]nc2nccnc12 + [H]; 92.1
C-H: [CH2]N(c1[nH]nc2nccnc12)C1CCC2CCCC2N1 + [H]; 93.8
C-H: CN(c1[nH]nc2nccnc12)C1CCC2CCC[C]2N1 + [H]; 94.9
N-H: CN(c1[nH]nc2nccnc12)C1CCC2CCCC2[N]1 + [H]; 96.2
C-H: CN(c1[nH]nc2nccnc12)C1CCC2C[CH]CC2N1 + [H]; 96.5
C-H: CN(c1[nH]nc2nccnc12)C1CCC2[CH]CCC2N1 + [H]; 96.8
C-H: CN(c1[nH]nc2nccnc12)C1CC[C]2CCCC2N1 + [H]; 96.8
C-H: CN(c1[nH]nc2nccnc12)C1C[CH]C2CCCC2N1 + [H]; 98.3
C-H: CN(c1[nH]nc2nccnc12)C1CCC2CC[CH]C2N1 + [H]; 98.5
C-H: CN(c1[nH]nc2nccnc12)C1[CH]CC2CCCC2N1 + [H]; 99.9
C-H: CN(c1[nH]nc2n[c]cnc12)C1CCC2CCCC2N1 + [H]; 105.8
C-H: CN(c1[nH]nc2nc[c]nc12)C1CCC2CCCC2N1 + [H]; 107.3
C-N: C[N]C1CCC2CCCC2N1 + [c]1[nH]nc2nccnc12; 108.6

**CN(C)c1ccc(C(C)(C)C)o1**

C-N: [CH3] + C[N]c1ccc(C(C)(C)C)o1; 60.0
C-C: C[C](C)c1ccc(N(C)C)o1 + [CH3]; 72.0
C-H: [CH2]N(C)c1ccc(C(C)(C)C)o1 + [H]; 91.9
C-N: C[N]C + CC(C)(C)c1cc[c]o1; 103.9
C-C: CN(C)c1cc[c]o1 + C[C](C)C; 109.8
C-H: CN(C)c1c[c]c(C(C)(C)C)o1 + [H]; 119.1
C-H: CN(C)c1[c]cc(C(C)(C)C)o1 + [H]; 120.1